Bond strengths of O=CC=CC=CC=CCc1ccccc1, computed (isolated molecules, 298.15 K, from a machine-learned potential, ±0.03 eV):

| bond | radicals formed | bond dissociation enthalpy (eV) |
| --- | --- | --- |
| C-C | [CH]=O + [CH]=CC=CC=CCc1ccccc1 | 4.323 |
| C-C | [CH]=CC=O + [CH]=CC=CCc1ccccc1 | 5.254 |
| C-C | [CH]=CC=CC=O + [CH]=CCc1ccccc1 | 5.202 |
| C-C | [CH]=CC=CC=CC=O + [CH2]c1ccccc1 | 3.931 |
| C-C | [CH2]C=CC=CC=CC=O + [c]1ccccc1 | 3.449 |
| C-H | O=[C]C=CC=CC=CCc1ccccc1 + [H] | 3.917 |
| C-H | O=C[C]=CC=CC=CCc1ccccc1 + [H] | 4.919 |
| C-H | O=CC=[C]C=CC=CCc1ccccc1 + [H] | 4.267 |
| C-H | O=CC=C[C]=CC=CCc1ccccc1 + [H] | 4.408 |
| C-H | O=CC=CC=[C]C=CCc1ccccc1 + [H] | 4.626 |
| C-H | O=CC=CC=C[C]=CCc1ccccc1 + [H] | 4.157 |
| C-H | O=CC=CC=CC=[C]Cc1ccccc1 + [H] | 4.721 |
| C-H | O=CC=CC=CC=C[CH]c1ccccc1 + [H] | 3.235 |
| C-H | O=CC=CC=CC=CCc1[c]cccc1 + [H] | 4.889 |
| C-H | O=CC=CC=CC=CCc1c[c]ccc1 + [H] | 4.883 |
| C-H | O=CC=CC=CC=CCc1cc[c]cc1 + [H] | 4.897 |